A distorted molecule: computed positions (Å), relaxed positions (Å), forces (eV/Å, ±0.009) and work on the way back, half of force times distance (eV); atoms in the order of the SMILES, hydrogens last

Cc1ccc(CC(=O)c2ccco2)cc1

atom,x (Å),y (Å),z (Å),x0 (Å),y0 (Å),z0 (Å),Fx (eV/Å),Fy (eV/Å),Fz (eV/Å),work (eV)
C1,-2.949,2.167,2.082,-2.985,2.152,2.161,2.890,1.021,4.657,0.124
C2,-1.850,1.215,1.698,-1.950,1.150,1.734,-7.261,-4.717,-0.523,0.507
C3,-0.554,1.399,1.899,-0.594,1.467,1.746,-0.074,3.396,-0.667,0.168
C4,0.337,0.700,1.274,0.365,0.532,1.374,1.796,-8.588,-0.239,0.735
C5,-0.099,-0.856,1.028,-0.010,-0.750,0.981,4.281,4.391,-1.277,0.453
C6,1.093,-1.737,0.584,1.016,-1.771,0.548,-0.584,-4.594,1.543,0.073
C7,0.928,-2.105,-0.836,0.901,-2.005,-0.944,1.501,5.191,-4.417,0.478
O8,0.193,-2.836,-1.386,0.261,-2.928,-1.408,-2.140,-3.482,0.254,0.085
C9,1.458,-1.093,-2.021,1.551,-1.039,-1.837,1.803,-0.158,13.271,1.301
C10,1.546,-0.853,-3.225,1.542,-0.922,-3.195,-2.977,-4.702,-8.851,0.035
C11,2.349,0.102,-3.591,2.344,0.213,-3.502,5.553,6.961,4.191,0.559
C12,2.924,0.770,-2.288,2.780,0.698,-2.309,-7.521,-10.914,-8.123,1.020
O13,2.447,0.074,-1.341,2.311,-0.048,-1.283,-2.641,-3.585,1.555,0.443
C14,-1.404,-1.151,0.850,-1.367,-1.071,0.958,-0.906,4.310,2.727,0.303
C15,-2.374,-0.118,1.301,-2.321,-0.134,1.331,6.209,1.212,-0.737,0.144
H16,-3.808,2.053,1.543,-3.899,2.044,1.577,-2.079,-0.161,-1.469,0.070
H17,-3.189,1.943,3.231,-3.248,2.018,3.211,0.203,0.481,-2.307,0.035
H18,-2.573,3.226,2.121,-2.620,3.170,2.038,-0.541,-0.904,-0.378,0.054
H19,-0.308,2.392,2.051,-0.283,2.461,2.046,0.732,2.037,1.216,0.076
H20,1.387,0.826,1.429,1.413,0.801,1.379,0.503,0.301,-0.459,0.014
H21,0.896,-2.919,1.010,0.834,-2.729,1.033,0.515,3.115,-0.472,0.275
H22,2.178,-1.543,0.804,2.015,-1.421,0.800,-1.482,0.620,0.078,0.158
H23,1.127,-1.601,-4.032,1.019,-1.574,-3.869,0.446,1.670,1.805,0.146
H24,2.531,0.644,-4.418,2.569,0.617,-4.472,0.247,0.863,-3.227,0.080
H25,3.343,1.497,-1.952,3.404,1.530,-2.038,5.541,8.950,2.599,0.205
H26,-1.729,-2.094,0.678,-1.675,-2.058,0.635,-0.948,-2.730,-0.789,-0.058
H27,-3.319,-0.482,1.296,-3.370,-0.401,1.305,-3.066,0.014,0.041,0.079

Sum of the work: 7.561 eV. Energy above the relaxed shape: 8.352 eV